Reaction energies (calculated, gas phase, 298.15 K, ±4 kJ/mol)

reaction	type	reaction enthalpy (kJ/mol)	Gibbs energy of reaction (kJ/mol)
CC(=O)Oc1cc(Cc2ccccc2)ccn1 + C ⇌ CC + O=COc1cc(Cc2ccccc2)ccn1	exchange of groups with methane	40	38
CC(=O)Oc1cc(Cc2ccccc2)ccn1 + ClCl ⇌ O=C(CCl)Oc1cc(Cc2ccccc2)ccn1 + Cl	chlorination of a saturated carbon	-95	-91